Calculated positions (Å), molecules relaxed and distorted. Atoms in the order of the SMILES, hydrogens last

CC(=O)CCSC(=O)CC#N:

0.761 eV higher:
atom x y z
C1 -2.594 1.636 0.387
C2 -2.148 0.213 0.199
O3 -2.506 -0.682 0.933
C4 -1.217 -0.052 -0.967
C5 -0.580 -1.426 -0.906
S6 0.740 -1.472 0.389
C7 1.946 -0.738 -0.237
O8 1.991 -0.311 -1.364
C9 3.112 -0.562 0.739
C10 3.030 0.755 1.365
N11 2.937 1.798 1.854
H12 -1.748 2.225 0.745
H13 -2.909 2.069 -0.563
H14 -3.400 1.683 1.111
H15 -0.459 0.729 -1.026
H16 -1.813 0.038 -1.882
H17 -0.025 -1.643 -1.815
H18 -1.328 -2.195 -0.733
H19 4.038 -0.637 0.173
H20 3.095 -1.328 1.513

Relaxed:
atom x y z
C1 -2.594 1.636 0.387
C2 -2.148 0.213 0.199
O3 -2.506 -0.682 0.933
C4 -1.217 -0.052 -0.967
C5 -0.580 -1.426 -0.906
S6 0.576 -1.571 0.475
C7 1.946 -0.738 -0.237
O8 1.991 -0.311 -1.364
C9 3.112 -0.562 0.739
C10 3.030 0.755 1.365
N11 2.937 1.798 1.854
H12 -1.748 2.225 0.745
H13 -2.909 2.069 -0.563
H14 -3.400 1.683 1.111
H15 -0.459 0.729 -1.026
H16 -1.813 0.038 -1.882
H17 -0.025 -1.643 -1.815
H18 -1.328 -2.195 -0.733
H19 4.038 -0.637 0.173
H20 3.095 -1.328 1.513

C#CCCOS(=O)(=O)O:

Relaxed:
atom x y z
C1 -2.568 -0.814 0.693
C2 -1.630 -0.830 -0.064
C3 -0.475 -0.849 -0.956
C4 0.835 -1.038 -0.210
O5 1.041 -0.055 0.831
S6 1.373 1.418 0.414
O7 1.848 2.042 1.588
O8 2.082 1.425 -0.808
O9 -0.049 2.003 0.059
H10 -3.401 -0.812 1.350
H11 -0.445 0.067 -1.544
H12 -0.567 -1.679 -1.659
H13 0.842 -1.978 0.333
H14 1.677 -0.995 -0.897
H15 -0.564 2.096 0.871

7.633 eV higher:
atom x y z
C1 -2.598 -0.672 0.682
C2 -1.852 -0.659 -0.143
C3 -0.405 -0.687 -0.933
C4 0.700 -1.329 -0.274
O5 0.832 -0.037 1.216
S6 1.338 1.288 0.390
O7 1.856 2.308 1.602
O8 2.171 1.572 -0.827
O9 -0.071 2.024 0.105
H10 -3.297 -0.818 1.221
H11 -0.572 0.206 -1.586
H12 -0.759 -1.723 -1.605
H13 0.575 -2.115 0.382
H14 1.628 -0.984 -0.790
H15 -0.599 2.101 0.798

F[C@H](Br)CC[C@@H]1CO1:

3.738 eV higher:
atom x y z
F1 -0.278 2.248 -0.568
C2 0.374 1.774 0.451
Br3 1.308 3.292 1.334
C4 1.211 0.520 0.063
C5 0.534 -0.551 -0.739
C6 -0.431 -1.218 0.381
C7 -1.659 -1.816 -0.052
O8 -1.541 -0.578 0.622
H9 -0.539 1.501 1.121
H10 1.989 1.214 -0.729
H11 1.764 0.460 0.778
H12 -0.198 -0.011 -1.401
H13 1.213 -1.087 -1.168
H14 0.217 -1.723 1.029
H15 -1.918 -1.669 -1.021
H16 -1.949 -2.585 0.466

Relaxed:
atom x y z
F1 -0.293 2.396 -0.650
C2 0.330 1.813 0.416
Br3 1.356 3.185 1.338
C4 1.241 0.712 -0.067
C5 0.461 -0.421 -0.734
C6 -0.345 -1.216 0.250
C7 -1.651 -1.774 -0.084
O8 -1.549 -0.598 0.726
H9 -0.431 1.487 1.117
H10 1.952 1.152 -0.767
H11 1.809 0.334 0.784
H12 -0.202 -0.017 -1.500
H13 1.165 -1.091 -1.228
H14 0.221 -1.705 1.038
H15 -2.053 -1.607 -1.075
H16 -2.009 -2.653 0.435